Computed bonds broken and formed (gas phase, 298.15 K, bond dissociation enthalpies in kJ/mol, from a machine-learned potential, ±2 kJ/mol)

Cc1cnccc1CO + methane (C) → Cc1cnccc1C(C)O + hydrogen ([H][H])
Broken: C-H in Cc1cnccc1CO 345.3, C-H in methane (C) 438.0
Formed: C-C in Cc1cnccc1C(C)O 312.0, H-H in hydrogen ([H][H]) 435.4
ΔH = 783.3 - 747.4 = 35.9 kJ/mol